**Calculated conformers of CS(=O)(=O)c1nc(C(N)=O)cnc1NC(=O)[C@H]1CC[C@@H](/C=N\O)O1 (gas phase, atoms numbered as in the SMILES, hydrogens last, ±0.1 kcal/mol)**

conformer,shape,relative energy (kcal/mol)
1,C1-S2-C5-N6 -36°; N6-C7-C8-N9 -3°; C7-C8-N9-H28 -5°; N12-C13-N14-C15 -21°; C13-N14-C15-O16 -5°; hydrogen bond N14-H···O3 1.97 Å; hydrogen bond N14-H···O24 2.07 Å,0.00
2,C1-S2-C5-N6 78°; N6-C7-C8-N9 2°; C7-C8-N9-H28 176°; N12-C13-N14-C15 -131°; C13-N14-C15-O16 -3°,0.06
3,C1-S2-C5-N6 -21°; N6-C7-C8-N9 1°; C7-C8-N9-H28 -177°; N12-C13-N14-C15 -34°; C13-N14-C15-O16 169°; hydrogen bond N14-H···O4 2.08 Å,0.45
4,C1-S2-C5-N6 -75°; N6-C7-C8-N9 -2°; C7-C8-N9-H28 -176°; N12-C13-N14-C15 32°; C13-N14-C15-O16 3°; hydrogen bond N14-H···O3 1.88 Å,2.43
5,C1-S2-C5-N6 -94°; N6-C7-C8-N9 -2°; C7-C8-N9-H28 -178°; N12-C13-N14-C15 34°; C13-N14-C15-O16 5°; hydrogen bond N14-H···O3 1.93 Å,3.04